Relaxed molecules: calculated positions (Å); atoms in the order of the SMILES, hydrogens last

FC(F)(F)[C@@H]1CCC=C[C@H]1[C@H]1CO1

atom	x (Å)	y (Å)	z (Å)
F1	-1.778	0.103	2.613
C2	-1.279	0.700	1.521
F3	-0.587	1.768	1.941
F4	-2.328	1.161	0.826
C5	-0.424	-0.251	0.714
C6	0.669	-0.859	1.594
C7	1.390	-1.971	0.846
C8	1.773	-1.535	-0.535
C9	1.263	-0.452	-1.122
C10	0.195	0.424	-0.516
C11	-0.821	0.732	-1.591
C12	-1.334	2.077	-1.816
O13	-0.324	1.527	-2.670
H14	-1.098	-1.047	0.386
H15	1.381	-0.075	1.859
H16	0.239	-1.239	2.519
H17	2.282	-2.270	1.399
H18	0.755	-2.861	0.793
H19	2.510	-2.125	-1.066
H20	1.596	-0.159	-2.110
H21	0.649	1.375	-0.217
H22	-1.427	-0.111	-1.912
H23	-2.302	2.212	-2.282
H24	-0.999	2.879	-1.170

CC(=O)Oc1cnn[nH]1

atom	x (Å)	y (Å)	z (Å)
C1	1.312	2.092	-0.883
C2	0.324	0.972	-0.828
O3	-0.479	0.686	-1.673
O4	0.459	0.289	0.343
C5	-0.327	-0.791	0.610
C6	-0.303	-1.578	1.729
N7	-1.249	-2.542	1.575
N8	-1.845	-2.386	0.429
N9	-1.290	-1.318	-0.172
H10	2.320	1.690	-0.807
H11	1.156	2.758	-0.036
H12	1.188	2.630	-1.814
H13	0.317	-1.504	2.602
H14	-1.586	-0.996	-1.076

COC(=N)CCN

atom	x (Å)	y (Å)	z (Å)
C1	0.364	0.152	2.609
O2	0.778	0.402	1.267
C3	0.454	-0.554	0.376
N4	-0.172	-1.599	0.736
C5	0.866	-0.153	-1.011
C6	-0.154	0.802	-1.621
N7	-1.438	0.124	-1.781
H8	-0.719	0.064	2.661
H9	0.711	1.004	3.182
H10	0.805	-0.771	2.978
H11	-0.334	-2.190	-0.072
H12	1.840	0.334	-0.963
H13	0.939	-1.043	-1.634
H14	0.195	1.099	-2.609
H15	-0.205	1.705	-1.002
H16	-1.827	-0.109	-0.876
H17	-2.103	0.732	-2.238